Tautomeric equilibria, calculated (gas phase, 298.15 K, ±0.04 eV):

{"tautomer_a": "COc1ccc(C(O)(NC(=O)O)c2cccc(O)c2)c(C)n1", "tautomer_b": "C=C1NC(OC)=CC=C1C(O)(NC(=O)O)C1=CC=CC(=O)C1", "delta_h_a_to_b_ev": 1.900, "delta_g_a_to_b_ev": 1.872}
{"tautomer_a": "COc1ccc(C(O)(NC(=O)O)c2cccc(O)c2)c(C)n1", "tautomer_b": "COc1ccc(C(O)(NC(=O)O)C2=CC=CC(=O)C2)c(C)n1", "delta_h_a_to_b_ev": 0.756, "delta_g_a_to_b_ev": 0.740}
{"tautomer_a": "COc1ccc(C(O)(NC(=O)O)c2cccc(O)c2)c(C)n1", "tautomer_b": "C=C1NC(OC)=CC=C1C(O)(NC(=O)O)c1cccc(O)c1", "delta_h_a_to_b_ev": 1.105, "delta_g_a_to_b_ev": 1.116}
{"tautomer_a": "COc1ccc(C(O)(NC(=O)O)c2cccc(O)c2)c(C)n1", "tautomer_b": "COc1ccc(C(O)(N=C(O)O)c2cccc(O)c2)c(C)n1", "delta_h_a_to_b_ev": 0.756, "delta_g_a_to_b_ev": 0.776}
{"tautomer_a": "COc1ccc(NC(=O)C23CCC2(C#CB(O)O)CCO3)nn1", "tautomer_b": "COc1ccc(=NC(=O)C23CCC2(C#CB(O)O)CCO3)[nH]n1", "delta_h_a_to_b_ev": 0.505, "delta_g_a_to_b_ev": 0.525}
{"tautomer_a": "COc1ccc(NC(=O)C23CCC2(C#CB(O)O)CCO3)nn1", "tautomer_b": "COc1ccc(N=C(O)C23CCC2(C#CB(O)O)CCO3)nn1", "delta_h_a_to_b_ev": 0.396, "delta_g_a_to_b_ev": 0.432}
{"tautomer_a": "COc1ccc(NC(=O)c2ccnnc2OC)cc1F", "tautomer_b": "COc1ccc(N=C(O)c2ccnnc2OC)cc1F", "delta_h_a_to_b_ev": 0.564, "delta_g_a_to_b_ev": 0.564}
{"tautomer_a": "COc1ccc(S(=O)(=O)NC2SC2CC(=O)c2ccccc2)nn1", "tautomer_b": "COc1ccc(S(=O)(=O)NC2SC2C=C(O)c2ccccc2)nn1", "delta_h_a_to_b_ev": 0.410, "delta_g_a_to_b_ev": 0.400}
{"tautomer_a": "COc1cccc(C(Cl)C(=O)OCC(F)F)c1CCO", "tautomer_b": "COc1cccc(C(Cl)=C(O)OCC(F)F)c1CCO", "delta_h_a_to_b_ev": 0.821, "delta_g_a_to_b_ev": 0.817}
{"tautomer_a": "COc1cccc(CCc2ccc3nnncc3n2)c1", "tautomer_b": "COc1cccc(C=CC2=CCc3nnncc3N2)c1", "delta_h_a_to_b_ev": 0.699, "delta_g_a_to_b_ev": 0.657}
{"tautomer_a": "COc1cccc(CCc2ccc3nnncc3n2)c1", "tautomer_b": "COc1cccc(C=CC2=CCC3=NNN=CC3=N2)c1", "delta_h_a_to_b_ev": 0.879, "delta_g_a_to_b_ev": 0.829}
{"tautomer_a": "COc1cccc(CCc2ccc3nnncc3n2)c1", "tautomer_b": "COc1cccc(C=Cc2ccc3c(n2)=CNNN=3)c1", "delta_h_a_to_b_ev": 1.606, "delta_g_a_to_b_ev": 1.569}
{"tautomer_a": "COc1cccc(CCc2ccc3nnncc3n2)c1", "tautomer_b": "COc1cccc(C=CC2=Nc3cnnnc3CC2)c1", "delta_h_a_to_b_ev": 0.636, "delta_g_a_to_b_ev": 0.606}
{"tautomer_a": "COc1cccc(F)c1Nc1ccc2nnoc2c1", "tautomer_b": "COc1cccc(F)c1N=c1ccc2n[nH]oc-2c1", "delta_h_a_to_b_ev": 1.521, "delta_g_a_to_b_ev": 1.513}
{"tautomer_a": "COc1cccc(OC(C)C(N)=O)c1", "tautomer_b": "COc1cccc(OC(C)C(=N)O)c1", "delta_h_a_to_b_ev": 0.596, "delta_g_a_to_b_ev": 0.607}
{"tautomer_a": "COc1cccc(OC(C)C(N)=O)c1", "tautomer_b": "COc1cccc(OC(C)=C(N)O)c1", "delta_h_a_to_b_ev": 1.059, "delta_g_a_to_b_ev": 1.028}
{"tautomer_a": "COc1cccc([N+](=O)[O-])c1OCC(C)(NO)Oc1nc(S)no1", "tautomer_b": "COc1cccc([N+](=O)[O-])c1OCC(C)(NO)Oc1nc(=S)[nH]o1", "delta_h_a_to_b_ev": 0.305, "delta_g_a_to_b_ev": 0.375}
{"tautomer_a": "COc1ccccc1C=CC(C)=O", "tautomer_b": "C=C(O)C=Cc1ccccc1OC", "delta_h_a_to_b_ev": 0.469, "delta_g_a_to_b_ev": 0.491}